## Proton affinities, computed (isolated molecules, 298.15 K, machine-learned potential, ±0.5 kcal/mol)

### CCCNC(=O)OCS(C)(=O)=O

ion formed	atom	proton affinity (kcal/mol)
CCCNC(=[OH+])OCS(C)(=O)=O	O	209.9

### CCCNC(=O)OC[N+](=O)[O-]

ion formed	atom	proton affinity (kcal/mol)
CCCNC(=[OH+])OC[N+](=O)[O-]	O	200.1